Computed reaction thermochemistry (isolated molecules, 298.15 K, ±0.02 to 0.05 eV)

{"reaction": "O=CCC(=O)NCC(F)(F)F + chlorine (ClCl) = O=CC(Cl)C(=O)NCC(F)(F)F + hydrogen chloride (Cl)", "reaction_enthalpy_ev": -1.055, "gibbs_energy_of_reaction_ev": -1.017}
{"reaction": "O=CCC(=O)NCC(F)(F)F + methane (C) = CC(=O)NCC(F)(F)F + acetaldehyde (CC=O)", "reaction_enthalpy_ev": 0.087, "gibbs_energy_of_reaction_ev": -0.049}
{"reaction": "O=CCC(=O)NCC(F)(F)F + chlorine (ClCl) = O=CCC(=O)NC(Cl)C(F)(F)F + hydrogen chloride (Cl)", "reaction_enthalpy_ev": -1.116, "gibbs_energy_of_reaction_ev": -1.080}
{"reaction": "O=CCC(=O)NCC(F)(F)F + water (O) = O=C(CC(O)O)NCC(F)(F)F", "reaction_enthalpy_ev": -0.435, "gibbs_energy_of_reaction_ev": 0.088}
{"reaction": "CC(=O)Nc1c[nH]c(CO)n1 + water (O) = acetic acid (CC(=O)O) + Nc1c[nH]c(CO)n1", "reaction_enthalpy_ev": 0.251, "gibbs_energy_of_reaction_ev": 0.177}
{"reaction": "CC(=O)Nc1c[nH]c(CO)n1 + nitric acid (O[N+](=O)[O-]) = CC(=O)Nc1nc(CO)[nH]c1[N+](=O)[O-] + water (O)", "reaction_enthalpy_ev": -1.204, "gibbs_energy_of_reaction_ev": -1.124}
{"reaction": "CC(=O)Nc1c[nH]c(CO)n1 + chlorine (ClCl) = CC(=O)Nc1nc(CO)[nH]c1Cl + hydrogen chloride (Cl)", "reaction_enthalpy_ev": -0.899, "gibbs_energy_of_reaction_ev": -0.872}
{"reaction": "CC(=O)Nc1c[nH]c(CO)n1 + methane (C) = CC(=O)Nc1c[nH]c(C)n1 + methanol (CO)", "reaction_enthalpy_ev": 0.206, "gibbs_energy_of_reaction_ev": 0.095}
{"reaction": "c1cc2ncc(OC(c3cnns3)n3ccnn3)cc2cn1 + nitric acid (O[N+](=O)[O-]) = O=[N+]([O-])c1cncc2cc(OC(c3cnns3)n3ccnn3)cnc12 + water (O)", "reaction_enthalpy_ev": -0.977, "gibbs_energy_of_reaction_ev": -0.914}
{"reaction": "c1cc2ncc(OC(c3cnns3)n3ccnn3)cc2cn1 + nitric acid (O[N+](=O)[O-]) = O=[N+]([O-])c1nnsc1C(Oc1cnc2ccncc2c1)n1ccnn1 + water (O)", "reaction_enthalpy_ev": -0.916, "gibbs_energy_of_reaction_ev": -0.831}
{"reaction": "c1cc2ncc(OC(c3cnns3)n3ccnn3)cc2cn1 + chlorine (ClCl) = Clc1cncc2cc(OC(c3cnns3)n3ccnn3)cnc12 + hydrogen chloride (Cl)", "reaction_enthalpy_ev": -1.178, "gibbs_energy_of_reaction_ev": -1.149}
{"reaction": "c1cc2ncc(OC(c3cnns3)n3ccnn3)cc2cn1 + chlorine (ClCl) = ClC(Oc1cnc2ccncc2c1)(c1cnns1)n1ccnn1 + hydrogen chloride (Cl)", "reaction_enthalpy_ev": -0.980, "gibbs_energy_of_reaction_ev": -0.927}
{"reaction": "FC(F)(F)c1nc(CCc2cnccn2)ns1 + chlorine (ClCl) = FC(F)(F)c1nc(C(Cl)Cc2cnccn2)ns1 + hydrogen chloride (Cl)", "reaction_enthalpy_ev": -1.179, "gibbs_energy_of_reaction_ev": -1.153}
{"reaction": "FC(F)(F)c1nc(CCc2cnccn2)ns1 + nitric acid (O[N+](=O)[O-]) = O=[N+]([O-])c1cncc(CCc2nsc(C(F)(F)F)n2)n1 + water (O)", "reaction_enthalpy_ev": -1.185, "gibbs_energy_of_reaction_ev": -1.097}
{"reaction": "CCC(C)CCc1ccccc1 + chlorine (ClCl) = CCC(C)CCc1cccc(Cl)c1 + hydrogen chloride (Cl)", "reaction_enthalpy_ev": -1.283, "gibbs_energy_of_reaction_ev": -1.278}
{"reaction": "CCC(C)CCc1ccccc1 + chlorine (ClCl) = CCC(C)CCc1ccccc1Cl + hydrogen chloride (Cl)", "reaction_enthalpy_ev": -1.305, "gibbs_energy_of_reaction_ev": -1.267}
{"reaction": "CCC(C)CCc1ccccc1 + methane (C) = CCC(C)C + ethylbenzene (CCc1ccccc1)", "reaction_enthalpy_ev": 0.111, "gibbs_energy_of_reaction_ev": -0.011}
{"reaction": "CCC(C)CCc1ccccc1 + chlorine (ClCl) = CCC(C)(Cl)CCc1ccccc1 + hydrogen chloride (Cl)", "reaction_enthalpy_ev": -1.472, "gibbs_energy_of_reaction_ev": -1.423}
{"reaction": "CS(=O)(=O)c1ccc2nc(S(C)(=O)=O)[nH]c2c1 + chlorine (ClCl) = CS(=O)(=O)c1nc2ccc(S(=O)(=O)CCl)cc2[nH]1 + hydrogen chloride (Cl)", "reaction_enthalpy_ev": -1.006, "gibbs_energy_of_reaction_ev": -0.968}
{"reaction": "CS(=O)(=O)c1ccc2nc(S(C)(=O)=O)[nH]c2c1 + nitric acid (O[N+](=O)[O-]) = CS(=O)(=O)c1nc2cc([N+](=O)[O-])c(S(C)(=O)=O)cc2[nH]1 + water (O)", "reaction_enthalpy_ev": -0.955, "gibbs_energy_of_reaction_ev": -0.879}
{"reaction": "CS(=O)(=O)c1ccc2nc(S(C)(=O)=O)[nH]c2c1 + nitric acid (O[N+](=O)[O-]) = CS(=O)(=O)c1cc([N+](=O)[O-])c2nc(S(C)(=O)=O)[nH]c2c1 + water (O)", "reaction_enthalpy_ev": -0.995, "gibbs_energy_of_reaction_ev": -0.934}
{"reaction": "CS(=O)(=O)c1ccc2nc(S(C)(=O)=O)[nH]c2c1 + chlorine (ClCl) = CS(=O)(=O)c1nc2cc(Cl)c(S(C)(=O)=O)cc2[nH]1 + hydrogen chloride (Cl)", "reaction_enthalpy_ev": -1.066, "gibbs_energy_of_reaction_ev": -1.028}
{"reaction": "C#CC1C2CCCC12 + hydrogen ([H][H]) = propargylcyclopentane (C#CCC1CCCC1)", "reaction_enthalpy_ev": -1.380, "gibbs_energy_of_reaction_ev": -1.073}
{"reaction": "C#CC1C2CCCC12 + hydrogen ([H][H]) = C=CC1C2CCCC12", "reaction_enthalpy_ev": -1.700, "gibbs_energy_of_reaction_ev": -1.324}
{"reaction": "C#CC1C2CCCC12 + methane (C) = acetylene (C#C) + CC1C2CCCC12", "reaction_enthalpy_ev": 0.342, "gibbs_energy_of_reaction_ev": 0.343}
{"reaction": "C#CC1C2CCCC12 + chlorine (ClCl) = C#CC1C2CCC(Cl)C12 + hydrogen chloride (Cl)", "reaction_enthalpy_ev": -1.336, "gibbs_energy_of_reaction_ev": -1.316}